**Computed enthalpies of isomers of C13H16N2O2 (gas phase, 298.15 K, machine-learned potential, ±1.1 kJ/mol)**

isomer,relative enthalpy (kJ/mol)
C=C[C@H](N/C=C\CC)c1ccc([N+](=O)[O-])cc1,6.4
C=C[C@H](N/C=C/CC)c1ccc([N+](=O)[O-])cc1,0.0